Tautomers (computed, isolated molecules, 298.15 K, ±2 kJ/mol):

tautomer A: tautomer B, ΔH (A to B) (kJ/mol), ΔG (A to B) (kJ/mol), B at equilibrium (%)
CN(C)c1ccc2c(c1)OC(=S)C2: CN(C)c1ccc2cc(S)oc2c1, 2.5, 0.9, 41
CCN=c1[nH]c(C(C)=O)nc2cnccc12: CCNc1nc(C(C)=O)nc2cnccc12, -9.1, -10.2, 98
CCN=c1nc(C(C)=O)[nH]c2cnccc12: CCNc1nc(C(C)=O)nc2cnccc12, -26.2, -27.0, >99
C=C(O)c1nc2cnccc2c(=NCC)[nH]1: CCNc1nc(C(C)=O)nc2cnccc12, -51.9, -55.8, >99
C=C(O)c1nc(=NCC)c2ccncc2[nH]1: CCNc1nc(C(C)=O)nc2cnccc12, -66.8, -70.2, >99
CC(=O)C1=C(O)CCC(CN)C1: CC(=O)C1CC(CN)CCC1=O, 16.0, 11.4, <1
C=C(O)C1=C(O)CCC(CN)C1: CC(=O)C1CC(CN)CCC1=O, -62.6, -67.1, >99
C=C(O)C1CC(CN)CCC1=O: CC(=O)C1CC(CN)CCC1=O, -51.3, -55.7, >99
CC(O)=C1CC(CN)CCC1=O: CC(=O)C1CC(CN)CCC1=O, 7.6, 5.5, 10
CP(C)CC(F)C=CO: CP(C)CC(F)CC=O, -35.6, -35.2, >99
CC(C)C(N)=C(O)NCCO: CC(C)C(N)C(=O)NCCO, -109.8, -107.8, >99
CC(C)C(N)C(O)=NCCO: CC(C)C(N)C(=O)NCCO, -56.1, -54.6, >99
CC(C)=C(N)C(O)NCCO: CC(C)C(N)C(=O)NCCO, -121.4, -116.1, >99
CC(C)C(=N)C(O)NCCO: CC(C)C(N)C(=O)NCCO, -94.9, -95.0, >99
[O-][NH+](O)C1=CC(=S)N=N1: O=[N+]([O-])c1cc(S)[nH]n1, -257.1, -255.6, >99
O=[N+]([O-])c1cc(S)n[nH]1: O=[N+]([O-])c1cc(S)[nH]n1, -0.3, -0.7, 57
O=[N+]([O-])C1=NN=C(S)C1: O=[N+]([O-])c1cc(S)[nH]n1, -83.4, -83.4, >99
O=[N+]([O-])C1=NNC(=S)C1: O=[N+]([O-])c1cc(S)[nH]n1, -44.9, -45.8, >99
O=C1N=C(O)C(CCO)C1Cc1ccccc1: O=C1NC(=O)C(Cc2ccccc2)C1CCO, -72.8, -72.0, >99
O=C1N=C(O)C(Cc2ccccc2)C1CCO: O=C1NC(=O)C(Cc2ccccc2)C1CCO, -74.5, -73.4, >99
O=C1NC(O)=C(CCO)C1Cc1ccccc1: O=C1NC(=O)C(Cc2ccccc2)C1CCO, -86.0, -85.2, >99
OCCC1C(O)=NC(O)=C1Cc1ccccc1: O=C1NC(=O)C(Cc2ccccc2)C1CCO, -137.2, -135.6, >99
NCC=C(O)ON=CC1CC1: NCCC(=O)ON=CC1CC1, -86.3, -87.5, >99